Calculated conformers (gas phase, atoms numbered as in the SMILES, hydrogens last, ±0.004 eV):

CC(=O)C(=O)/C=C/[C@H]1C[C@@H](F)[C@@H]1C#N

conformer: shape | relative energy (eV)
1: C1-C2-C4-O5 -2°; C2-C4-C6-C7 179°; C6-C7-C8-C9 130° | 0.000
2: C1-C2-C4-O5 -1°; C2-C4-C6-C7 -179°; C6-C7-C8-C9 11° | 0.008

CC(=O)C(=O)/C=C\[C@H]1C[C@H](F)[C@H]1C#N

1: C1-C2-C4-O5 16°; C2-C4-C6-C7 172°; C6-C7-C8-C9 -175° | 0.000
2: C1-C2-C4-O5 3°; C2-C4-C6-C7 176°; C6-C7-C8-C9 78° | 0.027
3: C1-C2-C4-O5 2°; C2-C4-C6-C7 172°; C6-C7-C8-C9 85° | 0.078

CS(=O)(=O)c1c(Cl)cc(OC(=O)O)n1C#C[C@H](S)CCCO

1: C1-S2-C5-C6 70°; C8-C9-O10-C11 -26°; C9-O10-C11-O12 -1°; O10-C11-O13-H27 -1°; C16-C17-S18-H29 31°; hydrogen bond O13-H···O22 1.70 Å | 0.000
2: C1-S2-C5-C6 -87°; C8-C9-O10-C11 108°; C9-O10-C11-O12 -2°; O10-C11-O13-H27 179°; C16-C17-S18-H29 28° | 0.125
3: C1-S2-C5-C6 -90°; C8-C9-O10-C11 -106°; C9-O10-C11-O12 3°; O10-C11-O13-H27 -180°; C16-C17-S18-H29 -27° | 0.255
4: C1-S2-C5-C6 -107°; C8-C9-O10-C11 -8°; C9-O10-C11-O12 176°; O10-C11-O13-H27 -180°; C16-C17-S18-H29 61°; hydrogen bond O22-H···O12 2.06 Å | 0.267
5: C1-S2-C5-C6 -107°; C8-C9-O10-C11 0°; C9-O10-C11-O12 0°; O10-C11-O13-H27 180°; C16-C17-S18-H29 -62° | 0.274